**Conformers of N#C[C@]12CCNC[C@H]1[C@@H](S)[C@@]2(O)CCc1ccccn1, computed (isolated molecules, atoms numbered as in the SMILES, hydrogens last, ±0.4 kJ/mol)**

conformer: shape | relative energy (kJ/mol)
1: C8-C9-S10-H30 20°; C9-C11-O12-H31 -173°; C9-C11-C13-C14 -117°; C11-C13-C14-C15 -83°; C13-C14-C15-C16 -128°; hydrogen bond O12-H···N20 1.80 Å | 0.00
2: C8-C9-S10-H30 -171°; C9-C11-O12-H31 174°; C9-C11-C13-C14 162°; C11-C13-C14-C15 86°; C13-C14-C15-C16 128°; hydrogen bond O12-H···N20 1.78 Å | 3.01
3: C8-C9-S10-H30 -74°; C9-C11-O12-H31 66°; C9-C11-C13-C14 -91°; C11-C13-C14-C15 57°; C13-C14-C15-C16 100°; hydrogen bond O12-H···N20 1.95 Å | 5.36
4: C8-C9-S10-H30 -168°; C9-C11-O12-H31 166°; C9-C11-C13-C14 -85°; C11-C13-C14-C15 -95°; C13-C14-C15-C16 -140°; hydrogen bond O12-H···N20 1.82 Å | 5.85
5: C8-C9-S10-H30 60°; C9-C11-O12-H31 -166°; C9-C11-C13-C14 -155°; C11-C13-C14-C15 -59°; C13-C14-C15-C16 -96°; hydrogen bond O12-H···N20 1.92 Å | 9.24